Calculated heats of reaction (isolated molecules, 298.15 K, ±2 kJ/mol)

reaction	type	ΔH (kJ/mol)
CN(C)CN=C=O + ClCl → CN(CCl)CN=C=O + Cl	chlorination of a saturated carbon	-134.4
CN(C)CN=C=O + ClCl → CN(C)C(Cl)N=C=O + Cl	chlorination of a saturated carbon	-136.6
CS(=O)(=O)CN=C=O + ClCl → O=C=NCS(=O)(=O)CCl + Cl	chlorination of a saturated carbon	-93.8
CS(=O)(=O)CN=C=O + ClCl → CS(=O)(=O)C(Cl)N=C=O + Cl	chlorination of a saturated carbon	-101.8